Conformers (computed, isolated molecules, atoms numbered as in the SMILES, hydrogens last, machine-learned potential, ±0.004 eV)

OCC[C@@H](/C=N/O)c1ccnc2c[nH]nc12:

conformer: shape, ΔE (eV)
- 1: H17-O1-C2-C3 176°; O1-C2-C3-C4 -58°; C2-C3-C4-C5 -178°; C3-C4-C5-N6 -116°; C5-N6-O7-H24 -180°, 0.000
- 2: H17-O1-C2-C3 -64°; O1-C2-C3-C4 -58°; C2-C3-C4-C5 177°; C3-C4-C5-N6 -116°; C5-N6-O7-H24 179°, 0.009
- 3: H17-O1-C2-C3 66°; O1-C2-C3-C4 64°; C2-C3-C4-C5 73°; C3-C4-C5-N6 -116°; C5-N6-O7-H24 -180°, 0.046
- 4: H17-O1-C2-C3 -67°; O1-C2-C3-C4 79°; C2-C3-C4-C5 175°; C3-C4-C5-N6 -117°; C5-N6-O7-H24 179°, 0.049
- 5: H17-O1-C2-C3 178°; O1-C2-C3-C4 178°; C2-C3-C4-C5 65°; C3-C4-C5-N6 -119°; C5-N6-O7-H24 179°, 0.059

OCC[C@@H](/C=N\O)c1ccnc2c[nH]nc12:

- 1: H17-O1-C2-C3 -80°; O1-C2-C3-C4 60°; C2-C3-C4-C5 63°; C3-C4-C5-N6 -97°; C5-N6-O7-H24 -176°; hydrogen bond O1-H···O7 2.03 Å, 0.000
- 2: H17-O1-C2-C3 178°; O1-C2-C3-C4 -58°; C2-C3-C4-C5 -178°; C3-C4-C5-N6 -86°; C5-N6-O7-H24 -179°, 0.030
- 3: H17-O1-C2-C3 81°; O1-C2-C3-C4 -57°; C2-C3-C4-C5 -173°; C3-C4-C5-N6 -141°; C5-N6-O7-H24 179°, 0.058
- 4: H17-O1-C2-C3 80°; O1-C2-C3-C4 -58°; C2-C3-C4-C5 -172°; C3-C4-C5-N6 -118°; C5-N6-O7-H24 179°, 0.062
- 5: H17-O1-C2-C3 177°; O1-C2-C3-C4 180°; C2-C3-C4-C5 67°; C3-C4-C5-N6 -102°; C5-N6-O7-H24 -178°, 0.077

OCC[C@@H](C[C@H](Oc1nnn[nH]1)C(F)F)c1nccnn1:

- 1: H22-O1-C2-C3 -64°; O1-C2-C3-C4 -57°; C2-C3-C4-C5 170°; C3-C4-C5-C6 -70°; C4-C5-C6-O7 -66°, 0.000
- 2: H22-O1-C2-C3 -178°; O1-C2-C3-C4 -58°; C2-C3-C4-C5 170°; C3-C4-C5-C6 79°; C4-C5-C6-O7 -60°; hydrogen bond N12-H···N21 2.18 Å, 0.078
- 3: H22-O1-C2-C3 -174°; O1-C2-C3-C4 -176°; C2-C3-C4-C5 165°; C3-C4-C5-C6 93°; C4-C5-C6-O7 -52°, 0.096
- 4: H22-O1-C2-C3 67°; O1-C2-C3-C4 151°; C2-C3-C4-C5 -58°; C3-C4-C5-C6 -57°; C4-C5-C6-O7 68°; hydrogen bond N12-H···O1 2.01 Å, 0.102
- 5: H22-O1-C2-C3 165°; O1-C2-C3-C4 -69°; C2-C3-C4-C5 159°; C3-C4-C5-C6 -63°; C4-C5-C6-O7 77°, 0.119